**Computed reaction enthalpies from bond strengths (gas phase, 298.15 K, bond dissociation enthalpies in kJ/mol, from a machine-learned potential, ±2 kJ/mol)**

CC(C)COCC(N)=O + water (O) → CC(C)COCO + formamide (NC=O): ΔH 50.9 kJ/mol
  broken: C-C in CC(C)COCC(N)=O 355.2, O-H in water (O) 496.4
  formed: C-O in CC(C)COCO 408.1, C-H in formamide (NC=O) 392.6

CC(C)COCCN + chloromethane (CCl) → ethylamine (CCN) + CC(C)COCCl: ΔH -8.8 kJ/mol
  broken: C-C in CC(C)COCCN 336.1, C-Cl in chloromethane (CCl) 349.7
  formed: C-C in ethylamine (CCN) 345.1, C-Cl in CC(C)COCCl 349.5